**Enthalpies of isomers (computed, isolated molecules, 298.15 K)**

C12H23NO (±0.2 kcal/mol)

{"isomer": "CC[C@H]1CC[C@H](C(C)=O)[C@H](N(C)C)C1", "relative_enthalpy_kcal_per_mol": 3.8}
{"isomer": "CC[C@H]1CC[C@@H](C(C)=O)[C@@H](N(C)C)C1", "relative_enthalpy_kcal_per_mol": 3.0}
{"isomer": "CC[C@H]1CC[C@@H](C(C)=O)[C@H](N(C)C)C1", "relative_enthalpy_kcal_per_mol": 1.7}
{"isomer": "CC[C@H]1CC[C@H](C(C)=O)[C@@H](N(C)C)C1", "relative_enthalpy_kcal_per_mol": 0.0}

C5H6FNO3 (±0.5 kcal/mol)

{"isomer": "C=CO[C@H](/C=C/F)[N+](=O)[O-]", "relative_enthalpy_kcal_per_mol": 19.9}
{"isomer": "C=CO[C@H](F)/C=C/[N+](=O)[O-]", "relative_enthalpy_kcal_per_mol": 15.4}
{"isomer": "C=C[C@H](F)O/C=C/[N+](=O)[O-]", "relative_enthalpy_kcal_per_mol": 14.7}
{"isomer": "O=C(/C=C/CF)C[N+](=O)[O-]", "relative_enthalpy_kcal_per_mol": 0.5}
{"isomer": "O=C(/C=C\\C[N+](=O)[O-])CF", "relative_enthalpy_kcal_per_mol": 0.0}

C12H25N (±0.2 kcal/mol)

{"isomer": "CC(C)[C@H]1CCC[C@H](C(C)(C)C)N1", "relative_enthalpy_kcal_per_mol": 2.1}
{"isomer": "CC(C)[C@H]1CCC[C@@H](C(C)(C)C)N1", "relative_enthalpy_kcal_per_mol": 0.0}

C15H20ClN3O3S (±0.3 kcal/mol)

{"isomer": "COC(=O)c1c(/C=N/[C@H]2CC[C@@](Cl)(SC)CN2)cccc1NO", "relative_enthalpy_kcal_per_mol": 3.1}
{"isomer": "COC(=O)c1c(/C=N\\[C@H]2CC[C@@](Cl)(SC)CN2)cccc1NO", "relative_enthalpy_kcal_per_mol": 1.7}
{"isomer": "COC(=O)c1c(/C=N/[C@H]2CC[C@](Cl)(SC)CN2)cccc1NO", "relative_enthalpy_kcal_per_mol": 0.0}

C11H16O2 (±0.6 kcal/mol)

{"isomer": "C=CCCC(=O)/C=C(\\O)C1CCC1", "relative_enthalpy_kcal_per_mol": 31.4}
{"isomer": "CC(=O)C/C=C(\\CC(C)=O)C1CC1", "relative_enthalpy_kcal_per_mol": 30.0}
{"isomer": "CCOCOCc1ccc(C)cc1", "relative_enthalpy_kcal_per_mol": 14.4}
{"isomer": "O=C(O)C[C@H]1CCC=C1C1CCC1", "relative_enthalpy_kcal_per_mol": 11.7}
{"isomer": "C=CC[C@H]1CC[C@H](CC(C)=O)C1=O", "relative_enthalpy_kcal_per_mol": 9.5}
{"isomer": "CCO[C@H](CO)c1ccc(C)cc1", "relative_enthalpy_kcal_per_mol": 7.1}
{"isomer": "OCC[C@H](O)CCc1ccccc1", "relative_enthalpy_kcal_per_mol": 1.8}
{"isomer": "CC(C)(C)c1ccc(CO)cc1O", "relative_enthalpy_kcal_per_mol": 0.0}

C13H20N4O3S (±0.3 kcal/mol)

{"isomer": "CC(=O)Nc1nc(CCC[C@H]2CN[C@H]3OCS[C@@H]3C2)no1", "relative_enthalpy_kcal_per_mol": 4.1}
{"isomer": "CC(=O)Nc1nc(CCC[C@H]2CN[C@@H]3OCS[C@H]3C2)no1", "relative_enthalpy_kcal_per_mol": 3.9}
{"isomer": "CC(=O)Nc1nc(CCC[C@H]2CN[C@H]3OCS[C@H]3C2)no1", "relative_enthalpy_kcal_per_mol": 0.7}
{"isomer": "CC(=O)Nc1nc(CCC[C@H]2CN[C@@H]3OCS[C@@H]3C2)no1", "relative_enthalpy_kcal_per_mol": 0.0}